Distorted molecules, calculated positions (Å) and forces (kJ/mol/Å, ±0.9). Atoms in the order of the SMILES, hydrogens last

**C=C(C)CC(=C=O)C(=C)C**

Energy above the relaxed shape: 41.7 kJ/mol

atom x y z Fx Fy Fz
C1 0.058 -2.610 0.982 -4.4 -400.5 -111.0
C2 0.085 -1.339 1.164 -3.0 355.7 130.2
C3 -0.909 -0.587 2.069 167.7 -22.4 -135.3
C4 1.215 -0.500 0.614 -72.5 39.3 -179.0
C5 0.733 0.790 -0.113 -45.9 -138.0 -59.5
C6 0.990 1.939 0.443 41.6 164.5 100.3
O7 1.229 2.959 0.976 -16.6 -81.0 -48.8
C8 -0.071 0.766 -1.372 68.9 24.5 54.2
C9 -0.367 -0.385 -1.964 -8.7 39.0 7.4
C10 -0.477 2.082 -1.958 150.4 152.5 220.5
H11 0.786 -3.125 0.287 -82.0 59.6 95.0
H12 -0.723 -3.248 1.439 57.3 41.3 -33.8
H13 -0.342 -0.026 2.803 -11.7 5.0 31.3
H14 -1.475 0.105 1.478 -24.9 48.8 -32.5
H15 -1.577 -1.275 2.491 -80.6 -82.6 86.3
H16 1.911 -0.214 1.369 38.7 16.4 75.3
H17 1.775 -1.091 -0.127 -9.4 12.0 21.4
H18 -0.081 -1.311 -1.574 40.3 -111.6 60.3
H19 -0.954 -0.423 -2.838 -49.8 16.5 -89.5
H20 -1.017 1.994 -2.838 -96.0 -33.4 -159.6
H21 0.435 2.734 -2.161 -102.2 -75.8 23.6
H22 -1.100 2.642 -1.215 42.9 -29.6 -56.6

**C=C(C)/C=C\C(F)F**

Energy above the relaxed shape: 166.3 kJ/mol

atom x y z Fx Fy Fz
C1 -1.329 0.890 0.561 202.7 -101.3 -145.2
C2 -0.284 0.013 0.879 -154.1 92.7 70.2
C3 -0.382 -0.944 2.110 -261.1 -93.8 -348.8
C4 1.035 0.051 0.232 -204.3 60.0 -252.9
C5 1.156 0.149 -1.138 698.0 44.1 387.6
C6 0.173 0.055 -2.100 -321.2 337.8 -158.1
F7 -0.124 1.472 -2.505 45.6 -160.2 21.7
F8 0.492 -0.565 -3.182 117.2 -105.1 -205.9
H9 -2.276 0.712 1.010 -53.3 14.0 56.9
H10 -1.330 1.632 -0.319 40.7 -123.9 153.4
H11 -1.461 -0.904 2.455 165.6 10.9 47.2
H12 0.446 -0.803 2.711 102.5 77.6 197.8
H13 -0.220 -2.003 1.761 -30.8 83.4 2.3
H14 1.857 0.104 0.887 105.4 -4.1 32.3
H15 2.361 0.373 -1.479 -364.0 -81.2 43.8
H16 -0.799 -0.259 -1.842 -89.0 -51.0 97.8